**Geometry (calculated, gas phase, Å, at the energy minimum)**

26
C8H13NO4
H -2.8174 -2.3438 0.4126
H -0.6821 -1.5568 -0.4127
C -2.6006 -1.2745 0.4642
H 1.8151 1.4262 -1.3005
H -3.0485 -0.7926 -0.4108
H 1.3221 -0.0484 1.0223
O 1.7970 2.8447 0.5993
H -0.6683 -1.5505 1.3352
H -1.9947 1.5816 1.7811
H 2.5692 -1.3026 -3.3133
C 0.8094 0.6375 0.3378
C 1.9712 -0.6072 -1.3998
H 3.8697 -0.6306 -2.3391
O -0.0755 2.3061 1.7080
H 2.7236 0.4594 -3.1381
N 1.4213 0.5625 -0.9607
C -0.6961 0.4015 0.4431
O 1.7731 -1.6663 -0.8318
O -3.1319 -0.7154 1.6625
H -1.1734 0.9118 -0.3993
C 2.8300 -0.4973 -2.6327
H -0.7907 0.5831 2.6120
H -4.0718 -0.8973 1.6952
C -0.9909 1.1816 1.7237
C -1.1051 -1.0618 0.4612
C 0.9454 2.0489 0.8806
SMILES: CC(=O)N[C@H]1C(=O)OC[C@@H]1CCO

22
C7H10FNO3
C 1.8778 1.0043 1.5575
H 0.6430 -1.4718 1.5195
H -1.9551 0.0322 0.1484
C 1.3484 0.2207 0.3577
H 0.0655 1.7985 -0.3106
C -0.0375 0.8464 0.2218
H -2.8002 -0.1451 -2.8966
O -0.0773 0.0159 -2.3704
H 1.9547 0.3803 -0.5295
O -1.5025 1.2511 2.1190
H 2.5880 0.4445 2.1569
F 2.5446 -1.7304 0.9288
C -2.3019 -0.8692 -2.2545
H -2.0102 -1.7153 -2.8701
H 2.3143 1.9566 1.2613
C -0.3978 1.1543 1.6661
N -1.0841 0.0510 -0.3589
O 0.7249 1.2738 2.3900
C -1.0595 -0.2300 -1.6927
H 0.8906 -1.8088 -0.2103
H -2.9940 -1.1973 -1.4830
C 1.2686 -1.2617 0.6498
SMILES: CC(=O)N[C@H]1C(=O)OC[C@H]1CF

24
C7H12N2O3
H -1.1764 -2.6996 -2.6824
C -0.3232 0.6855 0.9499
O -1.4574 -1.9545 -0.1673
C -0.2806 -2.8000 -2.0761
H 0.3404 1.8881 -0.7051
H 1.5127 -1.2970 -0.9727
H -2.4177 2.2560 0.1787
N -1.4826 2.5986 -0.0026
H -1.5542 3.2251 -0.7920
H 0.5932 -2.5285 -2.6636
O 1.8599 1.3155 1.6352
H -0.9962 0.8048 -1.0791
C 2.0005 0.2153 0.8847
H -0.1967 -3.8421 -1.7731
C -0.4389 -1.9552 -0.8386
C -0.5968 1.4798 -0.3186
H -1.2647 0.3305 1.3640
C 0.4617 1.5058 1.9711
C 0.6531 -0.4700 0.7380
O 3.0366 -0.1358 0.3935
H 0.5430 -1.1707 1.5736
N 0.6245 -1.1738 -0.5132
H 0.2492 2.5671 1.9046
H 0.3106 1.1550 2.9912
SMILES: CC(=O)N[C@H]1C(=O)OC[C@H]1CN